**Reaction enthalpies from bond strengths (calculated, isolated molecules, 298.15 K, bond dissociation enthalpies in kJ/mol, machine-learned potential, ±2 kJ/mol)**

O=C(O)CCC(=O)Cl + F → O=C(Cl)CF + CC(=O)O
Broken: C-C in O=C(O)CCC(=O)Cl 345, F-H in F 570
Formed: C-F in O=C(Cl)CF 433, C-H in CC(=O)O 413
ΔH = 915 - 846 = 69 kJ/mol

O=C(S)CCC(=O)c1ccco1 + Br → O=C(S)CBr + CC(=O)c1ccco1
Broken: C-C in O=C(S)CCC(=O)c1ccco1 336, Br-H in Br 365
Formed: C-Br in O=C(S)CBr 260, C-H in CC(=O)c1ccco1 402
ΔH = 701 - 662 = 39 kJ/mol